Calculated proton affinities (isolated molecules, 298.15 K, machine-learned potential, ±2 kJ/mol)

CC(CCF)OC(=O)CS

| ion formed | atom | proton affinity (kJ/mol) |
| --- | --- | --- |
| CC(CCF)OC(=[OH+])CS | O | 860 |
| CC(CCF)OC(=O)C[SH2+] | S | 817 |
| CC(CCF)[OH+]C(=O)CS | O | 795 |

CSc1cccc(NC(=O)CS)c1

| ion formed | atom | proton affinity (kJ/mol) |
| --- | --- | --- |
| CSc1cccc(NC(=[OH+])CS)c1 | O | 892 |
| C[SH+]c1cccc(NC(=O)CS)c1 | S | 856 |

CCCC(=O)NCC(C)(C)C

| ion formed | atom | proton affinity (kJ/mol) |
| --- | --- | --- |
| CCCC(=[OH+])NCC(C)(C)C | O | 915 |